# Calculated electron affinities of radicals (isolated molecules, 298.15 K, from a machine-learned potential, ±3 kJ/mol)

radical,anion,electron affinity (kJ/mol)
CP(C)Cc1cc([S])c(C(=O)OC(F)(F)F)cc1C=NO,CP(C)Cc1cc([S-])c(C(=O)OC(F)(F)F)cc1C=NO,304.8
CP(C)Cc1cc(S)c(C(=O)OC(F)(F)F)cc1C=N[O],CP(C)Cc1cc(S)c(C(=O)OC(F)(F)F)cc1C=N[O-],234.5
CP(C)N(C(=O)[C]1CCCCCC1)c1ccccn1,CP(C)N(C(=O)[C-]1CCCCCC1)c1ccccn1,194.1
CP(C)N(C(=O)[C]1Oc2nnoc2C1(S)C=NO)c1nnsn1,CP(C)N(C(=O)[C-]1Oc2nnoc2C1(S)C=NO)c1nnsn1,288.4
CP(C)N(C(=O)C1Oc2nnoc2C1([S])C=NO)c1nnsn1,CP(C)N(C(=O)C1Oc2nnoc2C1([S-])C=NO)c1nnsn1,339.8
CP(C)N(C(=O)C1Oc2nnoc2C1(S)C=N[O])c1nnsn1,CP(C)N(C(=O)C1Oc2nnoc2C1(S)C=N[O-])c1nnsn1,255.5
CP(C)N(C(=O)c1cccc([NH])c1)c1nncc2[nH]nnc12,CP(C)N(C(=O)c1cccc([NH-])c1)c1nncc2[nH]nnc12,202.8
CP(C)N(C(=O)c1cccc(N)c1)c1nncc2c1N=N[N]2,CP(C)N(C(=O)c1cccc(N)c1)c1nncc2[n-]nnc12,425.2